**Reaction enthalpies from bond strengths (calculated, gas phase, 298.15 K, bond dissociation enthalpies in kcal/mol, from a machine-learned potential, ±0.6 kcal/mol)**

COC(=O)CSCF + S -> COC(=O)CSCS + F; broken C-F in COC(=O)CSCF 105.4, S-H in S 90.9; formed C-S in COC(=O)CSCS 68.5, F-H in F 136.3; ΔH 196.3 - 204.8 = -8.5 kcal/mol

C#Cc1ccc(C(C)(C)C)cc1 + CCl -> C#CC + CC(C)(C)c1ccc(Cl)cc1; broken C-C in C#Cc1ccc(C(C)(C)C)cc1 140.3, C-Cl in CCl 83.6; formed C-C in C#CC 126.2, C-Cl in CC(C)(C)c1ccc(Cl)cc1 97.4; ΔH 223.9 - 223.6 = 0.3 kcal/mol

COC(=O)c1c[nH]c(-c2ccccc2)n1 + ClCl -> COC(=O)c1c[nH]c(-c2ccc(Cl)cc2)n1 + Cl; broken C-H in COC(=O)c1c[nH]c(-c2ccccc2)n1 113.1, Cl-Cl in ClCl 57.8; formed C-Cl in COC(=O)c1c[nH]c(-c2ccc(Cl)cc2)n1 97.1, H-Cl in Cl 103.0; ΔH 170.9 - 200.1 = -29.2 kcal/mol

CCCCc1cccc([N+](=O)[O-])c1 + Br -> O=[N+]([O-])c1cccc(CCBr)c1 + CC; broken C-C in CCCCc1cccc([N+](=O)[O-])c1 89.3, Br-H in Br 87.2; formed C-Br in O=[N+]([O-])c1cccc(CCBr)c1 71.2, C-H in CC 101.0; ΔH 176.5 - 172.2 = 4.3 kcal/mol

O=Cc1ccc(C(F)(F)F)[nH]1 + CCl -> Cc1ccc(C(F)(F)F)[nH]1 + O=CCl; broken C-C in O=Cc1ccc(C(F)(F)F)[nH]1 108.9, C-Cl in CCl 83.6; formed C-C in Cc1ccc(C(F)(F)F)[nH]1 111.5, C-Cl in O=CCl 82.9; ΔH 192.5 - 194.4 = -1.9 kcal/mol

COCCC(O)CC1CC1 + N -> COCCC(N)O + CC1CC1; broken C-C in COCCC(O)CC1CC1 82.3, N-H in N 107.2; formed C-N in COCCC(N)O 87.4, C-H in CC1CC1 98.5; ΔH 189.5 - 185.9 = 3.6 kcal/mol